Calculated geometry and vibrations of CCCC(=O)C[C@H](O)C(C)(C)C, C10H20O2 (isolated molecules, Å, at the energy minimum):

32
CCCC(=O)C[C@H](O)C(C)(C)C C10H20O2
C 1.029 2.050 -2.150
H -0.077 0.840 0.917
H -0.697 0.686 -3.782
H -2.184 1.035 -2.896
C -0.556 -2.645 3.500
H 1.435 0.490 0.105
C -1.084 2.537 -0.905
O -0.082 -2.183 0.336
H 0.957 2.997 -2.687
H -1.344 -0.167 -0.971
C -0.371 1.538 -1.815
H -1.249 3.472 -1.442
H 0.216 -1.612 -1.638
C -0.310 0.163 -1.134
H 1.578 -2.681 3.768
O 0.335 -0.737 -2.023
H -0.501 2.771 -0.014
H 1.621 2.227 -1.252
H -2.058 2.158 -0.589
C 0.400 0.155 0.212
C 1.144 -1.310 2.188
H 1.559 1.337 -2.778
C 0.423 -1.210 0.862
H -1.255 2.358 -3.608
H -0.731 -3.569 4.049
H -0.738 -1.813 4.181
H 2.210 -1.220 1.954
H 1.030 -3.442 2.285
H 0.898 -0.430 2.790
C -1.174 1.392 -3.107
C 0.862 -2.595 2.950
H -1.287 -2.593 2.694

Harmonic vibrations (cm^-1): 28, 36, 73, 83, 109, 131, 192, 221, 244, 250, 270, 275, 297, 307, 336, 358, 379, 400, 447, 465, 521, 548, 561, 645, 746, 787, 818, 868, 900, 917, 942, 953, 956, 964, 1021, 1036, 1049, 1067, 1070, 1114, 1134, 1153, 1203, 1222, 1257, 1277, 1286, 1304, 1326, 1338, 1381, 1398, 1400, 1402, 1407, 1418, 1423, 1433, 1452, 1459, 1486, 1491, 1494, 1498, 1508, 1511, 1515, 1517, 1530, 1757, 2989, 3022, 3025, 3029, 3034, 3037, 3040, 3053, 3064, 3085, 3095, 3096, 3100, 3102, 3108, 3114, 3126, 3129, 3136, 3786
Zero-point energy: 756.8 kJ/mol
Entropy at 298.15 K (vibrations below 60 cm^-1 counted as 60): 501.9 J/(mol K)
Rotational constants (GHz): 2.009, 0.398, 0.384